Distorted molecules, calculated positions (Å) and forces (meV/Å, ±9). Atoms in the order of the SMILES, hydrogens last

C#CCC/N=C(/CCC#N)OC

Energy above the relaxed shape: 627 meV

atom x y z Fx Fy Fz
C1 1.011 -1.265 4.870 -419 68 4501
C2 1.062 -1.305 3.687 421 -441 -1626
C3 1.177 -1.366 2.246 261 3557 543
C4 0.230 -0.309 1.647 -631 -3052 -1971
N5 0.338 -0.399 0.156 1265 -629 1736
C6 -0.356 0.378 -0.513 -1481 1603 -808
C7 -0.302 0.447 -2.014 1363 -2446 740
C8 0.763 -0.583 -2.517 -2109 347 -886
C9 0.807 -0.547 -3.986 -67 -191 1289
N10 0.812 -0.516 -5.132 20 74 -1166
O11 -1.243 1.232 0.099 245 -203 70
C12 -2.043 2.081 -0.700 -1352 1257 2152
H13 0.921 -1.262 5.996 200 47 -2257
H14 0.969 -2.289 1.875 -658 -2622 -1014
H15 2.181 -1.082 1.939 180 -165 45
H16 0.446 0.632 2.009 519 2094 616
H17 -0.798 -0.557 1.902 -83 89 240
H18 -1.236 0.196 -2.436 -1160 -347 -402
H19 -0.070 1.398 -2.369 538 1727 -401
H20 0.487 -1.582 -2.186 160 88 14
H21 1.707 -0.328 -2.155 1494 254 759
H22 -2.692 2.693 0.035 1144 -1021 -1076
H23 -1.459 2.783 -1.251 407 368 -529
H24 -2.732 1.545 -1.316 -257 -454 -567

C=CNC(=S)NC1CCC1

Energy above the relaxed shape: 9645 meV

atom x y z Fx Fy Fz
C1 2.849 1.834 1.185 13825 4959 -2490
C2 1.859 1.977 1.817 -4670 -11984 -7915
N3 0.894 0.902 1.310 414 -626 -2501
C4 -0.401 0.906 1.436 -4418 -46 4224
S5 -1.112 1.874 2.788 627 -1378 -2426
N6 -1.208 -0.134 0.778 4185 7043 4390
C7 -0.506 -0.731 -0.135 -3521 -7023 -6570
C8 -1.616 -1.926 -0.838 716 -230 -1243
C9 -0.978 -1.764 -2.364 8563 880 14660
C10 -0.279 -0.343 -1.548 -1675 2931 -4453
H11 3.534 2.798 1.758 -729 -2780 -2343
H12 3.295 1.308 0.350 -545 -148 483
H13 1.424 2.435 2.389 -7142 9291 11310
H14 1.170 0.376 0.427 310 923 1682
H15 -2.080 -0.193 1.187 -2026 -675 256
H16 0.155 -1.498 -0.068 2974 -1946 2617
H17 -2.612 -1.464 -0.826 253 -46 10
H18 -1.700 -2.994 -0.441 403 1572 -204
H19 -1.548 -1.562 -3.006 -7884 2570 -9602
H20 -0.074 -2.279 -2.459 566 -1529 -851
H21 -1.129 0.497 -1.765 2465 -1386 78
H22 0.837 -0.053 -1.920 -2691 -374 888

N#C[C@](O)(COC(F)(F)F)C1CCC1

Energy above the relaxed shape: 9790 meV

atom x y z Fx Fy Fz
N1 -3.026 -0.519 0.816 -33661 -1880 9378
C2 -2.076 -0.471 0.557 30035 2343 -8823
C3 -0.788 -0.354 0.148 7330 1845 -6809
O4 -0.408 -0.866 -1.242 -3114 -6027 2309
C5 0.221 -0.823 0.992 4903 -5822 1037
O6 -0.011 -2.429 1.047 -273 3580 1413
C7 0.518 -3.044 2.145 5375 4952 -7044
F8 0.216 -4.178 1.970 -1704 -8893 78
F9 2.014 -2.935 1.931 -1902 -231 515
F10 0.379 -2.658 3.287 -1458 2565 5123
C11 0.000 0.994 -0.295 -8134 4388 3942
C12 1.275 1.300 -0.891 317 3107 -2938
C13 0.356 2.661 -1.711 1285 -663 2749
C14 -0.967 1.874 -1.421 1716 5108 6298
H15 -0.625 -1.927 -1.053 1081 3643 -1462
H16 1.423 -0.853 0.630 -3692 726 796
H17 0.106 -0.517 1.989 86 614 1398
H18 -0.224 1.599 0.666 1093 -117 -1297
H19 2.137 1.746 -0.402 -315 -525 788
H20 1.604 0.691 -1.709 -52 -524 -273
H21 0.380 3.609 -0.973 488 -2006 -2198
H22 0.768 2.694 -2.745 -695 783 821
H23 -1.989 2.553 -1.212 2876 -2093 -81
H24 -1.086 1.265 -2.128 -1587 -4874 -5722